Geometry of C[P@]([C@H](S)C(N)=O)[C@@]1(Br)CCCC[C@H]([Si](C)(C)C)C[C@@H]1C(C)(C)C, C18H37BrNOPSSi (computed, isolated molecules, Å, at the energy minimum)

Rotational constants (GHz): 0.181, 0.144, 0.121

61
C[P@]([C@H](S)C(N)=O)[C@@]1(Br)CCCC[C@H]([Si](C)(C)C)C[C@@H]1C(C)(C)C C18H37BrNOPSSi
H -1.7868 2.5558 -2.0334
H 1.3364 -0.6636 1.3932
H -1.1423 4.1514 -1.6834
C 0.8626 3.5689 -0.0600
H 1.6095 -1.7886 -3.3199
H 0.4725 4.5887 -0.0561
H -2.1349 0.6655 2.1384
H 0.3566 -0.6060 -3.1686
C 0.8597 -1.4049 -2.6272
H -5.1323 -0.8102 0.6725
C -2.9490 -3.1253 1.1868
C 4.3000 0.1833 -0.2577
C -0.8776 3.0968 -1.7752
N 4.1788 -0.7703 3.0059
C 1.4752 0.6068 -0.9620
H -2.0064 -3.5789 1.4994
H 1.2409 3.3539 0.9381
O 3.2558 -2.2235 1.5339
H 1.6960 3.5348 -0.7550
C -2.2937 -0.3989 2.3047
H -2.0054 0.8436 -0.8183
H -1.3847 -0.8047 2.7556
H -3.0980 -0.5056 3.0352
H 5.1065 0.4671 0.4172
H -0.1759 3.0002 -2.5984
C 1.6212 -0.8641 -1.3937
H -1.6218 3.9067 0.6643
C -1.2880 -1.1674 -0.4956
Br 2.0945 1.6106 -2.5746
C 3.2464 -1.1434 2.0986
H 4.8470 -1.4607 3.2965
H 4.5324 0.5785 -1.2460
H 4.2316 -0.9015 -0.2933
H 0.1164 0.8411 0.6391
H 1.4237 -1.5001 -0.5304
H -3.3446 -3.7143 0.3592
H -3.6496 -3.2143 2.0192
C -0.1063 -2.5480 -2.3142
H -2.0820 -1.6865 -2.4219
H -1.0109 0.2759 -2.0997
H -2.2673 2.2865 0.4653
H -0.9640 2.5833 1.6268
H 2.6789 -0.9989 -1.6004
C -1.3522 2.8501 0.6423
C -1.4330 -2.1481 -1.6711
S 1.7135 1.0267 3.0622
H -1.9385 -3.0649 -1.3586
H -0.3187 -3.0933 -3.2366
C -4.2951 -0.6606 -0.0114
C -1.0936 0.2810 -1.0140
C 2.2066 -0.1059 1.7314
H -0.4120 -1.4740 0.0865
P 2.7897 1.0421 0.3328
C 0.0795 1.0885 -0.4296
C -0.2840 2.6264 -0.4406
H 0.4062 -3.2543 -1.6539
H 4.0322 0.0509 3.5652
Si -2.7116 -1.3249 0.7324
H -4.5332 -1.1758 -0.9438
H 1.1568 0.1092 3.8687
H -4.2339 0.4070 -0.2270